# Bonds broken and formed (calculated, isolated molecules, 298.15 K, bond dissociation enthalpies in kJ/mol, machine-learned potential, ±3 kJ/mol)

C#CCC(=O)Nc1cccc(S(C)(=O)=O)c1 + methane, C -> propyne, C#CC + CC(=O)Nc1cccc(S(C)(=O)=O)c1
Broken: C-C in C#CCC(=O)Nc1cccc(S(C)(=O)=O)c1 512, C-H in methane, C 438
Formed: C-C in propyne, C#CC 528, C-H in CC(=O)Nc1cccc(S(C)(=O)=O)c1 413
ΔH = 950 - 941 = 9 kJ/mol

C#Cc1cccc(NC(=O)CC(F)(F)F)c1 + chloromethane, CCl -> CC(F)(F)F + C#Cc1cccc(NC(=O)CCl)c1
Broken: C-C in C#Cc1cccc(NC(=O)CC(F)(F)F)c1 394, C-Cl in chloromethane, CCl 350
Formed: C-C in CC(F)(F)F 430, C-Cl in C#Cc1cccc(NC(=O)CCl)c1 333
ΔH = 744 - 763 = -19 kJ/mol

C#Cc1cccc(NC(=O)CN(C)C)c1 + chloromethane, CCl -> CNC(=O)CN(C)C + C#Cc1cccc(Cl)c1
Broken: N-C in C#Cc1cccc(NC(=O)CN(C)C)c1 481, C-Cl in chloromethane, CCl 350
Formed: N-C in CNC(=O)CN(C)C 411, C-Cl in C#Cc1cccc(Cl)c1 404
ΔH = 831 - 815 = 16 kJ/mol